**Calculated conformers (gas phase, atoms numbered as in the SMILES, hydrogens last, ±0.4 kJ/mol)**

CSCNc1cccc(OC(C)=O)c1:

conformer	shape	ΔE (kJ/mol)
1	C1-S2-C3-N4 69°; S2-C3-N4-C5 -81°; C3-N4-C5-C6 144°; C8-C9-O10-C11 -122°; C9-O10-C11-C12 180°	0.0
2	C1-S2-C3-N4 -60°; S2-C3-N4-C5 -85°; C3-N4-C5-C6 -163°; C8-C9-O10-C11 119°; C9-O10-C11-C12 178°	5.2
3	C1-S2-C3-N4 70°; S2-C3-N4-C5 176°; C3-N4-C5-C6 -166°; C8-C9-O10-C11 -126°; C9-O10-C11-C12 179°	5.3
4	C1-S2-C3-N4 -70°; S2-C3-N4-C5 -175°; C3-N4-C5-C6 164°; C8-C9-O10-C11 -114°; C9-O10-C11-C12 -179°	5.5
5	C1-S2-C3-N4 70°; S2-C3-N4-C5 175°; C3-N4-C5-C6 19°; C8-C9-O10-C11 -116°; C9-O10-C11-C12 180°	6.2

CSCNc1cccc(S(C)(=O)=O)c1:

conformer	shape	ΔE (kJ/mol)
1	C1-S2-C3-N4 -60°; S2-C3-N4-C5 -60°; C3-N4-C5-C6 162°; C8-C9-S10-C11 -93°	0.0
2	C1-S2-C3-N4 -59°; S2-C3-N4-C5 -60°; C3-N4-C5-C6 -20°; C8-C9-S10-C11 -87°	1.1
3	C1-S2-C3-N4 -63°; S2-C3-N4-C5 -81°; C3-N4-C5-C6 -168°; C8-C9-S10-C11 -92°	3.2
4	C1-S2-C3-N4 -60°; S2-C3-N4-C5 -82°; C3-N4-C5-C6 16°; C8-C9-S10-C11 86°	3.6
5	C1-S2-C3-N4 70°; S2-C3-N4-C5 175°; C3-N4-C5-C6 -165°; C8-C9-S10-C11 87°	3.6